# Conformers, calculated (gas phase, atoms numbered as in the SMILES, hydrogens last, ±0.004 eV)

## O=C(Cc1nnno1)[C@@H]1CC[C@H](CCO)CC1

| conformer | shape | relative energy (eV) |
| --- | --- | --- |
| 1 | O1-C2-C3-C4 -137°; C2-C3-C4-N5 -114°; O1-C2-C9-C10 -1°; C11-C12-C13-C14 177°; C12-C13-C14-O15 -56°; C2 on C9 axial; C13 on C12 equatorial | 0.000 |
| 2 | O1-C2-C3-C4 -87°; C2-C3-C4-N5 -118°; O1-C2-C9-C10 131°; C11-C12-C13-C14 58°; C12-C13-C14-O15 57°; C2 on C9 axial; C13 on C12 equatorial | 0.001 |
| 3 | O1-C2-C3-C4 -12°; C2-C3-C4-N5 106°; O1-C2-C9-C10 -10°; C11-C12-C13-C14 61°; C12-C13-C14-O15 172°; C2 on C9 axial; C13 on C12 equatorial | 0.034 |
| 4 | O1-C2-C3-C4 -137°; C2-C3-C4-N5 -113°; O1-C2-C9-C10 -1°; C11-C12-C13-C14 65°; C12-C13-C14-O15 178°; C2 on C9 axial; C13 on C12 equatorial | 0.035 |
| 5 | O1-C2-C3-C4 -10°; C2-C3-C4-N5 -96°; O1-C2-C9-C10 93°; C11-C12-C13-C14 178°; C12-C13-C14-O15 -54°; C2 on C9 equatorial; C13 on C12 axial | 0.053 |

## CNCOC(=O)[C@H]1NC[C@](Br)([N+](=O)[O-])[C@H](NO)[C@H](N)[C@@H]1C

| conformer | shape | relative energy (eV) |
| --- | --- | --- |
| 1 | C1-N2-C3-O4 62°; N2-C3-O4-C5 -180°; C3-O4-C5-O6 0°; O4-C5-C7-N8 42°; C9-C10-N12-O13 165° | 0.000 |
| 2 | C1-N2-C3-O4 -81°; N2-C3-O4-C5 -172°; C3-O4-C5-O6 -1°; O4-C5-C7-N8 162°; C9-C10-N12-O13 32° | 0.033 |
| 3 | C1-N2-C3-O4 -62°; N2-C3-O4-C5 -179°; C3-O4-C5-O6 1°; O4-C5-C7-N8 -168°; C9-C10-N12-O13 -161°; hydrogen bond N16-H···O13 2.13 Å; hydrogen bond N19-H···N8 2.24 Å | 0.082 |
| 4 | C1-N2-C3-O4 -59°; N2-C3-O4-C5 -71°; C3-O4-C5-O6 1°; O4-C5-C7-N8 168°; C9-C10-N12-O13 151°; hydrogen bond N19-H···O17 2.30 Å | 0.085 |
| 5 | C1-N2-C3-O4 63°; N2-C3-O4-C5 -179°; C3-O4-C5-O6 1°; O4-C5-C7-N8 -21°; C9-C10-N12-O13 18°; hydrogen bond N16-H···O14 2.22 Å | 0.087 |